## Reaction thermochemistry (calculated, isolated molecules, 298.15 K, from a machine-learned potential, ±0.7 kcal/mol)

reaction: heat of reaction (kcal/mol)
CP(C)(=O)C1CCCC1CO -> C=C1CCCC1P(C)(C)=O + O (water): 11.0
CP(C)(=O)C1CCCC1Cc1ccccc1 + O[N+](=O)[O-] (nitric acid) -> CP(C)(=O)C1CCCC1Cc1cccc([N+](=O)[O-])c1 + O (water): -30.6
CS(=O)(=O)C1CCCC1C#N + ClCl (chlorine) -> CS(=O)(=O)C1CCCC1(Cl)C#N + Cl (hydrogen chloride): -21.3
CS(=O)(=O)C1CCCC1C(F)(F)F + ClCl (chlorine) -> CS(=O)(=O)C1(Cl)CCCC1C(F)(F)F + Cl (hydrogen chloride): -22.9
CS(=O)(=O)C1CCCC1C1CC1 + [H][H] (hydrogen) -> CC(C)C1CCCC1S(C)(=O)=O: -36.7
CS(=O)(=O)C1CCCC1C=O + NO (hydroxylamine) -> CS(=O)(=O)C1CCCC1C=NO + O (water): -13.0
CS(=O)(=O)C1CCCC1CO -> C=C1CCCC1S(C)(=O)=O + O (water): 10.0
CS(=O)(=O)C1CCCC1Cl + ClCl (chlorine) -> CS(=O)(=O)C1C(Cl)CCC1Cl + Cl (hydrogen chloride): -28.7